# Bonds broken and formed (calculated, gas phase, 298.15 K, bond dissociation enthalpies in kJ/mol, ±2 kJ/mol)

O=Cc1c[nH]c(Br)n1 + OO -> O=C(O)c1c[nH]c(Br)n1 + O
Broken: C-H in O=Cc1c[nH]c(Br)n1 386.5, O-O in OO 209.5
Formed: C-O in O=C(O)c1c[nH]c(Br)n1 463.2, H-O in O 496.4
ΔH = 596.0 - 959.6 = -363.6 kJ/mol

COC(=O)c1cc2cccc(N)c2[nH]1 + BrBr -> COC(=O)c1cc2cccc(Br)c2[nH]1 + NBr
Broken: C-N in COC(=O)c1cc2cccc(N)c2[nH]1 435.8, Br-Br in BrBr 192.5
Formed: C-Br in COC(=O)c1cc2cccc(Br)c2[nH]1 351.7, N-Br in NBr 217.8
ΔH = 628.3 - 569.5 = 58.8 kJ/mol